**Vibrations (calculated, isolated molecules, harmonic)**

CCOCOCOC(=O)c1snnc1S, C7H10N2O4S2:

Frequencies (harmonic, cm-1): 20, 24, 36, 50, 69, 78, 109, 150, 181, 208, 245, 253, 269, 298, 317, 334, 382, 448, 462, 480, 518, 591, 638, 658, 678, 776, 789, 822, 836, 869, 927, 956, 962, 988, 1053, 1055, 1109, 1142, 1171, 1186, 1191, 1212, 1241, 1269, 1307, 1326, 1346, 1351, 1404, 1429, 1438, 1454, 1494, 1507, 1510, 1515, 1525, 1537, 1787, 2700, 3011, 3051, 3052, 3065, 3099, 3118, 3132, 3138, 3181
Zero-point energy: 4.930 eV
Entropy at 298.15 K (vibrations below 60 cm^-1 counted as 60): 538.4 J/(mol K)
Rotational constants (GHz): 1.078, 0.218, 0.190

C=C[C@@H](O/C=C/c1ccc(OC)cc1)[C@@H]1CO1, C14H16O3:

Frequencies (harmonic, cm-1): 19, 26, 47, 56, 87, 99, 107, 134, 162, 190, 203, 234, 268, 297, 332, 343, 372, 405, 425, 450, 469, 521, 550, 560, 626, 648, 672, 730, 784, 818, 833, 854, 858, 868, 882, 932, 939, 952, 955, 974, 1007, 1020, 1029, 1037, 1084, 1095, 1128, 1148, 1157, 1164, 1177, 1183, 1189, 1197, 1214, 1241, 1276, 1283, 1288, 1313, 1320, 1332, 1340, 1349, 1378, 1448, 1452, 1456, 1480, 1506, 1518, 1532, 1555, 1621, 1662, 1698, 1713, 2989, 3020, 3088, 3115, 3141, 3142, 3158, 3160, 3170, 3176, 3176, 3183, 3205, 3213, 3219, 3257
Zero-point energy: 7.357 eV
Entropy at 298.15 K (vibrations below 60 cm^-1 counted as 60): 552.1 J/(mol K)
Rotational constants (GHz): 1.217, 0.158, 0.149

C=C[C@@H](O/C=C\c1ccc(OC)cc1)[C@@H]1CO1, C14H16O3:

Frequencies (harmonic, cm-1): 14, 27, 49, 62, 82, 92, 103, 147, 156, 200, 240, 247, 285, 306, 331, 339, 375, 419, 423, 476, 504, 528, 572, 585, 641, 656, 701, 729, 767, 801, 826, 846, 850, 858, 882, 928, 936, 954, 959, 977, 1002, 1020, 1031, 1041, 1082, 1095, 1111, 1132, 1148, 1162, 1170, 1183, 1187, 1199, 1213, 1223, 1278, 1282, 1288, 1290, 1319, 1338, 1351, 1362, 1438, 1448, 1456, 1459, 1480, 1506, 1518, 1533, 1554, 1619, 1660, 1698, 1707, 2995, 3021, 3089, 3116, 3141, 3151, 3156, 3158, 3173, 3176, 3182, 3206, 3212, 3214, 3233, 3254
Zero-point energy: 7.373 eV
Entropy at 298.15 K (vibrations below 60 cm^-1 counted as 60): 548.3 J/(mol K)
Rotational constants (GHz): 0.875, 0.202, 0.184

C=C[C@@H](O/C=C\c1ccc(OC)cc1)[C@H]1CO1, C14H16O3:

Frequencies (harmonic, cm-1): 15, 26, 59, 64, 85, 89, 96, 144, 162, 196, 217, 250, 301, 310, 321, 339, 375, 421, 426, 481, 503, 539, 566, 584, 632, 648, 708, 727, 761, 793, 823, 843, 853, 860, 873, 932, 950, 956, 958, 984, 990, 1011, 1022, 1031, 1083, 1099, 1108, 1132, 1151, 1157, 1173, 1183, 1189, 1199, 1212, 1232, 1274, 1277, 1290, 1303, 1324, 1336, 1346, 1362, 1442, 1449, 1452, 1461, 1480, 1506, 1518, 1533, 1554, 1618, 1660, 1698, 1708, 2998, 3020, 3087, 3113, 3148, 3156, 3158, 3170, 3173, 3176, 3197, 3198, 3210, 3219, 3234, 3259
Zero-point energy: 7.374 eV
Entropy at 298.15 K (vibrations below 60 cm^-1 counted as 60): 548.5 J/(mol K)
Rotational constants (GHz): 1.195, 0.183, 0.164

NCCC(=O)C[C@@H](O)c1ccc([N+](=O)[O-])cc1, C11H14N2O4:

Frequencies (harmonic, cm-1): 18, 32, 38, 50, 63, 84, 127, 135, 189, 205, 231, 278, 286, 296, 338, 383, 410, 418, 458, 498, 535, 535, 564, 573, 579, 638, 677, 706, 762, 789, 823, 852, 859, 871, 874, 897, 917, 969, 987, 1000, 1005, 1034, 1039, 1103, 1114, 1123, 1132, 1137, 1195, 1208, 1214, 1234, 1251, 1273, 1314, 1331, 1341, 1355, 1373, 1386, 1394, 1427, 1430, 1443, 1457, 1470, 1533, 1536, 1583, 1652, 1656, 1663, 1754, 3012, 3013, 3036, 3045, 3074, 3098, 3106, 3176, 3222, 3235, 3236, 3504, 3592, 3774
Zero-point energy: 6.771 eV
Entropy at 298.15 K (vibrations below 60 cm^-1 counted as 60): 546.1 J/(mol K)
Rotational constants (GHz): 1.032, 0.187, 0.168

C=Cc1cn[nH]n1, C4H5N3:

Frequencies (harmonic, cm-1): 80, 213, 261, 484, 527, 606, 665, 718, 767, 866, 931, 986, 1017, 1019, 1048, 1162, 1210, 1247, 1310, 1348, 1409, 1456, 1501, 1557, 1694, 3156, 3188, 3250, 3277, 3683
Zero-point energy: 2.519 eV
Entropy at 298.15 K (vibrations below 60 cm^-1 counted as 60): 324.1 J/(mol K)
Rotational constants (GHz): 8.409, 2.059, 1.654